# Enthalpies of homolysis (calculated, gas phase, 298.15 K, ±2 kJ/mol)

## CC(=O)CN=CC(N)=O

bond: radicals formed | enthalpy of homolysis (kJ/mol)
C-C: [CH3] + NC(=O)C=NC[C]=O | 358
C-C: C[C]=O + [CH2]N=CC(N)=O | 284
C-N: [CH2]C(C)=O + [N]=CC(N)=O | 293
C-C: [CH]=NCC(C)=O + N[C]=O | 369
C-N: CC(=O)CN=C[C]=O + [NH2] | 435
C-H: [CH2]C(=O)CN=CC(N)=O + [H] | 402
C-H: CC(=O)[CH]N=CC(N)=O + [H] | 337
C-H: CC(=O)CN=[C]C(N)=O + [H] | 421
N-H: CC(=O)CN=CC([NH])=O + [H] | 487

## C=CC1CCN(OC)C1

C-C: [CH]=C + CON1C[CH]CC1 | 412
N-O: C=CC1CC[N]C1 + C[O] | 216
C-O: C=CC1CCN([O])C1 + [CH3] | 218
C-H: [CH]=CC1CCN(OC)C1 + [H] | 466
C-H: C=[C]C1CCN(OC)C1 + [H] | 452
C-H: C=C[C]1CCN(OC)C1 + [H] | 346
C-H: C=CC1[CH]CN(OC)C1 + [H] | 410
C-H: C=CC1C[CH]N(OC)C1 + [H] | 390
C-H: [CH2]ON1CCC(C=C)C1 + [H] | 403
C-H: C=CC1[CH]N(OC)CC1 + [H] | 389

## NCSCCF

C-N: [NH2] + [CH2]SCCF | 336
C-S: [CH2]N + FCC[S] | 286
C-S: NC[S] + [CH2]CF | 312
C-C: [CH2]SCN + [CH2]F | 352
C-F: [CH2]CSCN + [F] | 469
N-H: [NH]CSCCF + [H] | 424
C-H: N[CH]SCCF + [H] | 379
C-H: NCS[CH]CF + [H] | 388
C-H: NCSC[CH]F + [H] | 412

## C=Cc1nc(C#N)cs1

C-C: [CH]=C + N#Cc1cs[c]n1 | 495
C-C: C=Cc1n[c]cs1 + [C]#N | 557
C-H: [CH]=Cc1nc(C#N)cs1 + [H] | 467
C-H: C=[C]c1nc(C#N)cs1 + [H] | 441
C-H: C=Cc1nc(C#N)[c]s1 + [H] | 501

## C=CC=CC=CN

C-C: [CH]=C + [CH]=CC=CN | 492
C-C: [CH]=CC=C + [CH]=CN | 501
C-N: [CH]=CC=CC=C + [NH2] | 433
C-H: [CH]=CC=CC=CN + [H] | 467
C-H: C=[C]C=CC=CN + [H] | 398
C-H: C=C[C]=CC=CN + [H] | 437
C-H: C=CC=[C]C=CN + [H] | 421
C-H: C=CC=C[C]=CN + [H] | 419
C-H: C=CC=CC=[C]N + [H] | 449
N-H: C=CC=CC=C[NH] + [H] | 326

## O=Cc1cc(C=O)on1

C-C: [CH]=O + O=Cc1c[c]no1 | 422
C-C: O=Cc1c[c]on1 + [CH]=O | 426
C-H: O=[C]c1cc(C=O)on1 + [H] | 390
C-H: O=Cc1[c]c(C=O)on1 + [H] | 519
C-H: O=[C]c1cc(C=O)no1 + [H] | 387

## C=CSC(Cl)C=C

C-S: [CH]=C + C=CC([S])Cl | 362
C-S: C=C[S] + C=C[CH]Cl | 211
C-Cl: C=C[CH]SC=C + [Cl] | 269
C-C: C=CS[CH]Cl + [CH]=C | 389
C-H: [CH]=CSC(Cl)C=C + [H] | 464
C-H: C=[C]SC(Cl)C=C + [H] | 438
C-H: C=CS[C](Cl)C=C + [H] | 340
C-H: C=[C]C(Cl)SC=C + [H] | 455
C-H: [CH]=CC(Cl)SC=C + [H] | 470